# Enthalpies of isomers (computed, gas phase, 298.15 K)

## C14H18O (±1 kJ/mol)

| isomer | relative enthalpy (kJ/mol) |
| --- | --- |
| COc1ccc(C/C=C/C2CCC2)cc1 | 0 |
| COc1ccc(C/C=C\C2CCC2)cc1 | 5 |

## C6H5N3O3 (±2 kJ/mol)

| isomer | relative enthalpy (kJ/mol) |
| --- | --- |
| NC(=O)c1ncccc1[N+](=O)[O-] | 336 |
| O=[N+]([O-])c1ccncc1/C=N/O | 550 |
| NC(=O)c1ncc(C(=O)O)cn1 | 15 |
| NC(=O)c1ccnc(C(=O)O)n1 | 2 |
| NC(=O)c1cnccc1[N+](=O)[O-] | 348 |
| O=[N+]([O-])c1ccc(/C=N/O)cn1 | 531 |
| CC(=O)c1cnc([N+](=O)[O-])nc1 | 413 |
| NC(=O)c1ccnc([N+](=O)[O-])c1 | 326 |
| N#CCN1C(=O)CC(=O)NC1=O | 0 |
| NC(=O)c1ccc([N+](=O)[O-])cn1 | 305 |
| CC(=O)c1ccnc([N+](=O)[O-])n1 | 401 |
| NC(=O)c1nccnc1C(=O)O | 42 |

## C10H14ClFN2O2 (±1.1 kJ/mol)

| isomer | relative enthalpy (kJ/mol) |
| --- | --- |
| CCO[C@]12CCO[C@H](C#N)[C@@H]1C[C@](F)(Cl)N2 | 19 |
| CCO[C@]12CCO[C@H](C#N)[C@H]1C[C@](F)(Cl)N2 | 0 |
| CCO[C@]12CCO[C@@H](C#N)[C@H]1C[C@](F)(Cl)N2 | 11 |
| CCO[C@]12CCO[C@H](C#N)[C@H]1C[C@@](F)(Cl)N2 | 3 |

## C4H9NOS (±1.4 kJ/mol)

| isomer | relative enthalpy (kJ/mol) |
| --- | --- |
| CN(C)CC(=O)S | 83 |
| CSCC(=O)CN | 67 |
| CSCNC(C)=O | 5 |
| CC(=O)N(C)CS | 24 |
| CCC(=O)NCS | 0 |
| CSC(=O)CCN | 34 |
| CNC(=O)CSC | 11 |
| CCNC(=O)CS | 1 |

## C13H24N5O2P (±4 kJ/mol)

| isomer | relative enthalpy (kJ/mol) |
| --- | --- |
| COC(=O)c1[nH]cnc1[C@H](CN)[C@]1(P(C)C)NCC[C@H]1N | 0 |
| CN[C@H]1CC[C@@H]2[C@H]1[C@@H]([C@@H](O)n1ncnn1)CO[C@H]2P(C)C | 164 |
| CC[P@](C)[C@H]1[C@@H](C=O)CCC[C@@]1(CCc1nnn[nH]1)NO | 274 |

## C10H14ClN3O (±3 kJ/mol)

| isomer | relative enthalpy (kJ/mol) |
| --- | --- |
| Cc1ncnnc1O[C@H]1CCC[C@H](Cl)C1 | 107 |
| NCCNC(=O)[C@H](N)c1ccc(Cl)cc1 | 0 |
| ON/C(=C\n1cncc1Cl)C1CCCC1 | 277 |

## C12H9FO2S (±1.1 kJ/mol)

| isomer | relative enthalpy (kJ/mol) |
| --- | --- |
| O=C[C@H]1C[C@@H](C#Cc2cccc(F)c2)OS1 | 1 |
| O=C[C@H]1C[C@H](C#Cc2cccc(F)c2)OS1 | 0 |

## C11H18N4OS2 (±1.2 kJ/mol)

| isomer | relative enthalpy (kJ/mol) |
| --- | --- |
| CN(C)[C@H]1CC[C@]2(Sc3cnon3)SCN[C@@H]2C1 | 13 |
| CN(C)[C@H]1CC[C@@]2(Sc3cnon3)SCN[C@H]2C1 | 0 |
| CN(C)[C@H]1CC[C@]2(Sc3cnon3)SCN[C@H]2C1 | 18 |
| CN(C)[C@H]1CC[C@@]2(Sc3cnon3)SCN[C@@H]2C1 | 18 |